Distorted molecules, calculated positions (bohr) and forces (hartree/bohr, ±0.00018). Atoms in the order of the SMILES, hydrogens last

**CC(C)c1ncccc1OC(F)(F)F**

Energy above the relaxed shape: 0.0672 hartree

atom x y z Fx Fy Fz
C1 -0.397 -4.352 2.275 -0.0373 -0.0057 0.0879
C2 0.688 -1.788 1.927 0.0587 -0.0019 -0.0227
C3 0.981 -0.376 4.391 -0.0108 0.0222 0.0201
C4 -0.859 -0.208 0.170 0.0773 -0.0187 -0.0375
N5 -3.012 0.364 0.895 -0.1342 0.0286 0.0053
C6 -4.699 1.529 -0.744 0.0208 0.0369 -0.0084
C7 -3.880 2.585 -3.135 0.0217 -0.0743 0.0909
C8 -1.442 1.897 -3.842 -0.0141 0.0473 -0.0701
C9 -0.022 0.596 -2.231 0.0424 -0.0161 0.0187
O10 2.417 -0.041 -3.006 0.0176 -0.0215 -0.0023
C11 4.346 1.606 -2.758 -0.0811 0.0526 0.0408
F12 4.636 2.405 -0.316 -0.0251 0.0128 -0.0037
F13 6.431 0.764 -3.231 0.0917 -0.0652 -0.0449
F14 3.944 3.587 -4.294 -0.0029 0.0108 0.0083
H15 -2.386 -4.123 3.117 0.0250 -0.0019 -0.0089
H16 -0.710 -5.426 0.703 0.0009 -0.0254 -0.0478
H17 0.623 -5.566 3.763 -0.0085 0.0214 -0.0247
H18 2.624 -2.126 0.947 -0.0278 0.0120 0.0206
H19 2.013 1.471 4.077 -0.0156 -0.0190 0.0052
H20 2.051 -1.446 5.798 0.0004 -0.0010 -0.0043
H21 -0.986 -0.031 5.273 0.0314 -0.0014 -0.0165
H22 -6.617 2.064 -0.016 0.0228 -0.0125 -0.0049
H23 -5.132 3.524 -4.186 -0.0425 0.0362 -0.0432
H24 -0.685 2.565 -5.801 -0.0108 -0.0162 0.0421

**C=CO[C@@H](/C=C/C(=O)O)OC(F)(F)F**

Energy above the relaxed shape: 0.0155 hartree

atom x y z Fx Fy Fz
C1 -2.338 -5.476 2.402 -0.0216 -0.0474 0.0148
C2 -1.576 -3.316 1.580 0.0230 0.0443 -0.0115
O3 0.641 -2.196 2.479 -0.0151 -0.0177 -0.0009
C4 1.278 0.099 1.359 0.0201 -0.0130 0.0411
C5 1.539 -0.139 -1.344 -0.0158 0.0503 -0.0706
C6 0.594 1.657 -3.039 0.0201 -0.0439 0.0485
C7 1.094 1.349 -5.719 0.0228 -0.0367 -0.0390
O8 2.317 -0.348 -6.768 -0.0183 0.0261 0.0272
O9 -0.008 3.148 -7.082 -0.0145 0.0200 0.0250
O10 -0.502 1.953 1.991 -0.0004 0.0148 0.0010
C11 -0.151 3.133 4.238 -0.0355 0.0088 -0.0012
F12 1.969 4.365 4.423 0.0283 0.0012 -0.0019
F13 -0.365 1.584 6.184 0.0041 -0.0045 0.0028
F14 -1.963 4.880 4.439 -0.0034 -0.0069 -0.0026
H15 -1.319 -6.534 3.822 -0.0001 0.0009 -0.0007
H16 -4.090 -6.277 1.652 0.0090 0.0041 0.0039
H17 -2.616 -2.266 0.177 0.0013 0.0042 -0.0014
H18 3.142 0.499 2.277 -0.0127 0.0032 -0.0103
H19 2.662 -1.677 -2.089 -0.0008 -0.0008 0.0021
H20 -0.556 3.214 -2.397 0.0018 0.0007 -0.0012
H21 0.286 2.839 -8.804 0.0076 -0.0077 -0.0251

**O=C[C@@H](/C=C/c1ccco1)c1ccco1**

Energy above the relaxed shape: 0.1693 hartree

atom x y z Fx Fy Fz
O1 -2.086 0.347 6.707 0.0003 -0.0006 0.0011
C2 -2.566 0.641 4.505 -0.0006 0.0010 -0.0007
C3 -0.651 1.542 2.552 -0.0048 0.0011 -0.0021
C4 -0.126 -0.595 0.768 -0.0346 0.0464 0.0285
C5 2.111 -1.770 0.640 -0.0406 0.1753 0.1450
C6 2.032 -3.429 -0.928 0.2237 -0.3050 -0.1847
C7 4.815 -5.236 -1.380 -0.0522 0.0295 0.0039
C8 4.254 -7.041 -3.307 0.0100 0.0295 0.0320
C9 1.821 -6.612 -3.985 0.0002 0.0106 0.0101
O10 0.823 -4.674 -2.623 -0.1048 0.0156 -0.0316
C11 -1.697 3.767 1.175 0.0004 0.0001 0.0020
C12 -2.075 4.305 -1.303 -0.0004 0.0005 -0.0003
C13 -3.179 6.778 -1.383 0.0001 -0.0003 0.0006
C14 -3.391 7.537 1.051 0.0004 -0.0006 -0.0001
O15 -2.501 5.725 2.645 -0.0007 0.0008 -0.0007
H16 -4.470 0.232 3.741 0.0006 -0.0001 -0.0001
H17 1.059 2.055 3.584 0.0004 0.0000 -0.0001
H18 -1.667 -1.217 -0.431 -0.0006 0.0010 0.0005
H19 3.658 -1.167 1.835 0.0033 -0.0091 -0.0067
H20 6.567 -4.993 -0.377 0.0022 0.0005 0.0015
H21 5.485 -8.460 -4.082 0.0005 0.0000 0.0002
H22 0.578 -7.473 -5.338 -0.0026 0.0032 0.0018
H23 -1.606 3.103 -2.872 0.0000 -0.0002 -0.0003
H24 -3.732 7.834 -3.026 -0.0001 0.0003 -0.0003
H25 -4.097 9.221 1.933 -0.0001 0.0004 0.0001